**Bonds broken and formed (computed, gas phase, 298.15 K, bond dissociation enthalpies in kcal/mol, ±0.5 kcal/mol)**

C=CC=CNC(C)=O + hydrogen peroxide, OO -> C=C(O)C=CNC(C)=O + water, O
Broken: C-H in C=CC=CNC(C)=O 98.3, O-O in hydrogen peroxide, OO 50.1
Formed: C-O in C=C(O)C=CNC(C)=O 100.4, H-O in water, O 118.6
ΔH = 148.4 - 219.0 = -70.6 kcal/mol